Reaction enthalpies from bond strengths (calculated, gas phase, 298.15 K, bond dissociation enthalpies in kcal/mol, machine-learned potential, ±0.5 kcal/mol)

OCCC(O)Cl + CCl -> CC(CO)C(O)Cl + Cl; broken C-H in OCCC(O)Cl 100.7, C-Cl in CCl 83.6; formed C-C in CC(CO)C(O)Cl 90.5, H-Cl in Cl 103.0; ΔH 184.3 - 193.5 = -9.2 kcal/mol